Letter cut from calcium oxide, Ca10O10, computed:

Root-mean-square spreads of the atoms along three axes (Å): as cut 3.4 × 1.8 × 1.1, relaxed 2.3 × 1.7 × 1.3

Energy released: 15.4 eV, ±2%